Electron affinities of radicals (calculated, isolated molecules, 298.15 K, machine-learned potential, ±0.5 kcal/mol):

{"radical": "NC(Br)C(=O)O[CH]C(=O)O", "anion": "NC(Br)C(=O)O[CH-]C(=O)O", "electron_affinity_kcal_per_mol": 51.0}
{"radical": "N[C](Br)C(=O)OCC(=O)O", "anion": "N[C-](Br)C(=O)OCC(=O)O", "electron_affinity_kcal_per_mol": 54.6}
{"radical": "NC(Br)C(=O)OCC([O])=O", "anion": "NC(Br)C(=O)OCC(=O)[O-]", "electron_affinity_kcal_per_mol": 97.5}